Calculated conformers of CN[C@@]1(S[C@H]2CNC[C@@H]2C(=O)OC)Cc2cncnc2C1 (isolated molecules, atoms numbered as in the SMILES, hydrogens last, ±0.4 kJ/mol):

{"conformer": "1", "shape": "C1-N2-C3-S4 -54°; N2-C3-S4-C5 -62°; C3-S4-C5-C6 115°; C8-C9-C10-O11 -63°; C9-C10-O12-C13 177°", "energy_above_the_lowest_kj_per_mol": 0.0}
{"conformer": "2", "shape": "C1-N2-C3-S4 -58°; N2-C3-S4-C5 -62°; C3-S4-C5-C6 100°; C8-C9-C10-O11 19°; C9-C10-O12-C13 -177°", "energy_above_the_lowest_kj_per_mol": 6.4}
{"conformer": "3", "shape": "C1-N2-C3-S4 -55°; N2-C3-S4-C5 -65°; C3-S4-C5-C6 86°; C8-C9-C10-O11 -101°; C9-C10-O12-C13 -177°", "energy_above_the_lowest_kj_per_mol": 8.1}
{"conformer": "4", "shape": "C1-N2-C3-S4 -72°; N2-C3-S4-C5 -59°; C3-S4-C5-C6 87°; C8-C9-C10-O11 -109°; C9-C10-O12-C13 -177°", "energy_above_the_lowest_kj_per_mol": 11.1}
{"conformer": "5", "shape": "C1-N2-C3-S4 70°; N2-C3-S4-C5 52°; C3-S4-C5-C6 90°; C8-C9-C10-O11 -95°; C9-C10-O12-C13 -176°", "energy_above_the_lowest_kj_per_mol": 11.5}